Proton affinities, computed (gas phase, 298.15 K, ±0.5 kcal/mol):

c1cn(C2CC2)nn1

ion formed	atom	proton affinity (kcal/mol)
c1cn(C2CC2)n[nH+]1	N	221.5
c1cn(C2CC2)[nH+]n1	N	211.3

COC(=O)COc1cccc(C(C)C)c1

ion formed	atom	proton affinity (kcal/mol)
COC(=[OH+])COc1cccc(C(C)C)c1	O	202.9
COC(=O)C[OH+]c1cccc(C(C)C)c1	O	198.7
C[OH+]C(=O)COc1cccc(C(C)C)c1	O	184.1